**Computed torsional profiles (gas phase, the rest relaxed at each angle, atoms numbered as in the SMILES, hydrogens last, ±0.4 kJ/mol)**

**C[S@@](=O)[C@@H]1CC(=O)OC1=O**

C1-S2-C4-C5 angle (degrees),relative energy (kJ/mol)
0,38
60,14
120,20
180,2
240,10
300,5

**C#C[C@@H]1CC[C@@H]1c1ccc([N+](=O)[O-])cc1**

C5-C6-C7-C8 angle (degrees),relative energy (kJ/mol)
0,1
60,6
120,4
180,1
240,6
300,4